Reaction enthalpies from bond strengths, computed (gas phase, 298.15 K, bond dissociation enthalpies in kJ/mol, from a machine-learned potential, ±2 kJ/mol)

O=C(CO)CC(F)F + hydrogen, [H][H] → FCF + CC(=O)CO
Broken: C-C in O=C(CO)CC(F)F 369, H-H in hydrogen, [H][H] 435
Formed: C-H in FCF 425, C-H in CC(=O)CO 403
ΔH = 804 - 828 = -24 kJ/mol

O=S(=O)(CS)NCO + hydrogen chloride, Cl → OCCl + NS(=O)(=O)CS
Broken: C-N in O=S(=O)(CS)NCO 389, Cl-H in hydrogen chloride, Cl 431
Formed: C-Cl in OCCl 348, N-H in NS(=O)(=O)CS 449
ΔH = 820 - 797 = 23 kJ/mol